**Acidities, computed (gas phase, 298.15 K, ±0.5 kcal/mol)**

CC(=O)CC(O)(O)COc1ccccc1:

ion formed	atom	deprotonation enthalpy (kcal/mol)
CC(=O)[CH-]C(O)(O)COc1ccccc1	C	347.1
[CH2-]C(=O)CC(O)(O)COc1ccccc1	C	348.2
CC(=O)CC([O-])(O)COc1ccccc1	O	349.2

O=COCCCC(=O)O:

ion formed	atom	deprotonation enthalpy (kcal/mol)
O=COCCCC(=O)[O-]	O	340.4
O=COCC[CH-]C(=O)O	C	359.7

Nc1ccc(C2CCC(CCl)C2=O)cc1:

ion formed	atom	deprotonation enthalpy (kcal/mol)
Nc1ccc([C-]2CCC(CCl)C2=O)cc1	C	342.9
[NH-]c1ccc(C2CCC(CCl)C2=O)cc1	N	359.0

O=C(O)C(CO)c1ccco1:

ion formed	atom	deprotonation enthalpy (kcal/mol)
O=C([O-])C(CO)c1ccco1	O	329.5
O=C(O)[C-](CO)c1ccco1	C	344.5

C=CC1CCCC(O)(F)CC1:

ion formed	atom	deprotonation enthalpy (kcal/mol)
C=CC1CCCC([O-])(F)CC1	O	355.1

CC(=O)NCOS(C)(=O)=O:

ion formed	atom	deprotonation enthalpy (kcal/mol)
CC(=O)[N-]COS(C)(=O)=O	N	340.7
[CH2-]S(=O)(=O)OCNC(C)=O	C	354.3
[CH2-]C(=O)NCOS(C)(=O)=O	C	356.0

O=Cc1ccncc1S:

ion formed	atom	deprotonation enthalpy (kcal/mol)
O=Cc1ccncc1[S-]	S	325.1

Cc1cc(SCO)c(C(C)Cc2cnc(Cl)[nH]2)c(C(=O)O)c1:

ion formed	atom	deprotonation enthalpy (kcal/mol)
Cc1cc(SCO)c(C(C)Cc2cnc(Cl)[nH]2)c(C(=O)[O-])c1	O	318.9
Cc1cc(SCO)c(C(C)Cc2cnc(Cl)[n-]2)c(C(=O)O)c1	N	335.4

CC(C)CC(=O)c1nnc[nH]1:

ion formed	atom	deprotonation enthalpy (kcal/mol)
CC(C)CC(=O)c1nnc[n-]1	N	331.0
CC(C)[CH-]C(=O)c1nnc[nH]1	C	349.3

O=[N+]([O-])CCCC(F)(F)F:

ion formed	atom	deprotonation enthalpy (kcal/mol)
O=[N+]([O-])[CH-]CCC(F)(F)F	C	346.9

N#Cc1ccc2nc(N)[nH]c2c1:

ion formed	atom	deprotonation enthalpy (kcal/mol)
N#Cc1ccc2nc(N)[n-]c2c1	N	327.4
N#Cc1ccc2nc([NH-])[nH]c2c1	N	337.0